Reaction energies (computed, isolated molecules, 298.15 K, ±0.04 eV)

reaction                                                                   heat of reaction (eV)  ΔG (eV)  log10 K
Cc1ccc2c(-c3ccccc3)c[nH]c2c1 + ClCl = Cc1ccc2c(-c3ccccc3)c[nH]c2c1Cl + Cl  -1.352                 -1.311   22.2
Cc1ccc2c(C(N)=O)c[nH]c2c1 + ClCl = NC(=O)c1c[nH]c2cc(CCl)ccc12 + Cl        -1.189                 -1.142   19.3